# Computed electron affinities of radicals (gas phase, 298.15 K, ±2 kJ/mol)

radical: anion | electron affinity (kJ/mol)
C=CC[C](C[SiH3])C(=O)O: C=CC[C-](C[SiH3])C(=O)O | 173
C=CC[C](CCc1ccccc1)C(=O)O: C=CC[C-](CCc1ccccc1)C(=O)O | 177
C=CC[C](CC(=C)C)C(=O)O: C=CC[C-](CC(=C)C)C(=O)O | 180
C=CC[C](CC=O)C(=O)O: C=CC[C-](CC=O)C(=O)O | 211
C=CCC(CC(=C)C)C([O])=O: C=CCC(CC(=C)C)C(=O)[O-] | 341
C=CCC(CCc1ccccc1)C([O])=O: C=CCC(CCc1ccccc1)C(=O)[O-] | 351
C=CCC(CC=O)C([O])=O: C=CCC(CC=O)C(=O)[O-] | 366